Computed enthalpies of homolysis of O=C(O)CCSCCO (isolated molecules, 298.15 K, ±0.5 kcal/mol)

bond	radicals formed	enthalpy of homolysis (kcal/mol)
C-S	[CH2]CC(=O)O + OCC[S]	73.2
C-S	O=C(O)CC[S] + [CH2]CO	75.1
C-C	[CH2]C(=O)O + [CH2]SCCO	78.1
C-C	[CH2]SCCC(=O)O + [CH2]O	80.2
C-C	O=[C]O + [CH2]CSCCO	91.3
C-H	O=C(O)CCS[CH]CO + hydrogen atom ([H])	92.9
C-H	O=C(O)C[CH]SCCO + hydrogen atom ([H])	93.0
C-H	O=C(O)[CH]CSCCO + hydrogen atom ([H])	93.4
C-H	O=C(O)CCSC[CH]O + hydrogen atom ([H])	93.7
C-O	[CH2]CSCCC(=O)O + hydroxyl radical ([OH])	94.7
O-H	[O]CCSCCC(=O)O + hydrogen atom ([H])	105.8
O-H	[O]C(=O)CCSCCO + hydrogen atom ([H])	109.7
C-O	O=[C]CCSCCO + hydroxyl radical ([OH])	109.7